Isomers (calculated, gas phase, 298.15 K)

C10H10O (±0.2 kcal/mol)

| isomer | enthalpy above the lowest of these (kcal/mol) |
| --- | --- |
| CC(=O)[C@H]1C=CC2=CC=C[C@@H]21 | 0.8 |
| CC(=O)[C@H]1C=CC2=CC=C[C@H]21 | 0.0 |

C9H14N2O2Si (±0.2 kcal/mol)

| isomer | enthalpy above the lowest of these (kcal/mol) |
| --- | --- |
| C[Si](C)(C)[C@H]1C(=O)NC(=O)[C@H]1CC#N | 2.7 |
| C[Si](C)(C)[C@H]1C(=O)NC(=O)[C@@H]1CC#N | 0.0 |

C15H19NSi (±0.7 kcal/mol)

| isomer | enthalpy above the lowest of these (kcal/mol) |
| --- | --- |
| C[Si](C)(C)[C@H]1CCC=C1c1ccc(C#N)cc1 | 12.2 |
| C[Si](C)(C)c1ncccc1Cc1ccccc1 | 5.0 |
| Cc1ccc(-c2ncccc2[Si](C)(C)C)cc1 | 0.0 |

C14H19N4O4P (±1 kcal/mol)

| isomer | enthalpy above the lowest of these (kcal/mol) |
| --- | --- |
| COC(=O)n1ncc(Oc2cc(OC)cc(CN)c2P(C)C)n1 | 3.7 |
| C[P@](CO)[C@](C)(CCO)n1nnc(C(=O)Oc2ccccc2)n1 | 0.0 |

C12H12O2S (±0.2 kcal/mol)

| isomer | enthalpy above the lowest of these (kcal/mol) |
| --- | --- |
| C=C/C=C(/C(=O)c1ccccc1)[S@](C)=O | 1.3 |
| C=C/C=C(\C(=O)c1ccccc1)[S@](C)=O | 0.0 |

C7H8N2O2 (±0.5 kcal/mol)

| isomer | enthalpy above the lowest of these (kcal/mol) |
| --- | --- |
| N#C/C=N\OC(=O)CC1CC1 | 10.1 |
| N#CCC(=O)O/N=C\C1CC1 | 4.2 |
| C=CCCC(=O)O/N=C\C#N | 3.6 |
| C=CC/C=N/OC(=O)CC#N | 0.0 |

C11H22Cl2N2 (±0.2 kcal/mol)

| isomer | enthalpy above the lowest of these (kcal/mol) |
| --- | --- |
| CC(C)(CCl)[C@]1(Cl)CCC[C@](C)(N)CN1 | 0.9 |
| CC(C)(CCl)[C@]1(Cl)CCC[C@@](C)(N)CN1 | 0.0 |

C5H8O3 (±0.18 kcal/mol)

| isomer | enthalpy above the lowest of these (kcal/mol) |
| --- | --- |
| OOC/C=C\[C@H]1CO1 | 0.7 |
| OOC/C=C/[C@H]1CO1 | 0.0 |